**Reaction thermochemistry, calculated (gas phase, 298.15 K, ±0.6 kcal/mol)**

| reaction | type | reaction enthalpy (kcal/mol) | Gibbs energy of reaction (kcal/mol) |
| --- | --- | --- | --- |
| C=CC(=O)C1CO1 + C#N -> C=CC(O)(C#N)C1CO1 | addition of hydrogen cyanide to the carbonyl group | -8.7 | 2.8 |
| C=CC(=O)C1CO1 + BrBr -> O=C(C(Br)CBr)C1CO1 | addition of bromine to the C=C bond | -26.3 | -14.8 |
| C=CC(=O)C1CO1 + [H][H] -> CCC(=O)C1CO1 | hydrogenation of the C=C bond | -30.6 | -22.2 |
| C=CC(=O)C1CO1 + NO -> C=CC(=NO)C1CO1 + O | oxime formation | -11.0 | -9.4 |
| C=CC(=O)C1CO1 + Cl -> O=C(CCCl)C1CO1 | addition of hydrogen chloride to the C=C bond | -14.1 | -3.9 |
| C=CC(=O)C1CO1 + CN -> C=CC(=NC)C1CO1 + O | imine formation with methylamine | -0.3 | 0.7 |
| C=CC(=O)C1CO1 + C -> C=C + CC(=O)C1CO1 | exchange of groups with methane | 4.7 | 3.5 |
| C=CC(=O)C1CO1 + Br -> O=C(CCBr)C1CO1 | addition of hydrogen bromide to the C=C bond | -16.2 | -6.0 |
| C=CCC(=O)C1CO1 + Br -> CC(Br)CC(=O)C1CO1 | addition of hydrogen bromide to the C=C bond | -19.7 | -8.8 |
| C=CCC(=O)C1CO1 + Cl -> CC(Cl)CC(=O)C1CO1 | addition of hydrogen chloride to the C=C bond | -18.1 | -7.2 |
| C=CCC(=O)C1CO1 + O -> CC(O)CC(=O)C1CO1 | addition of water to the C=C bond | -15.3 | -3.6 |
| C=CCC(=O)C1CO1 + C -> C=CCC + O=CC1CO1 | exchange of groups with methane | 9.2 | 7.1 |
| C=CCC(=O)C1CO1 + ClCl -> C=CCC(=O)C1OC1Cl + Cl | chlorination of a saturated carbon | -29.0 | -28.5 |
| C=CCC(=O)C1CO1 + C -> C=CCC=O + CC1CO1 | exchange of groups with methane | 7.7 | 5.1 |
| C=CCC(=O)C1CO1 + CO -> C=CCC(O)(OC)C1CO1 | addition of methanol to the carbonyl group | -11.9 | 1.6 |
| C=CCC(=O)C1CO1 + ClCl -> C=CC(Cl)C(=O)C1CO1 + Cl | chlorination of a saturated carbon | -26.5 | -25.9 |
| CC(=O)NC(=O)C1CO1 + O -> CC(=O)O + NC(=O)C1CO1 | hydrolysis of the C(=O)-N bond | -3.2 | -5.1 |
| CC(=O)NC(=O)C1CO1 + O -> CC(N)=O + O=C(O)C1CO1 | hydrolysis of the C(=O)-N bond | 1.4 | -1.0 |
| CC(=O)NC(=O)C1CO1 + C -> CC(=O)NC=O + CC1CO1 | exchange of groups with methane | 7.3 | 4.4 |
| CC(=O)NC(=O)C1CO1 + ClCl -> CC(=O)NC(=O)C1OC1Cl + Cl | chlorination of a saturated carbon | -28.6 | -28.1 |
| CC(=O)NC(=O)C1CO1 + C -> CC + O=CNC(=O)C1CO1 | exchange of groups with methane | 8.9 | 8.1 |
| CC(=O)NC(=O)C1CO1 + ClCl -> CC(=O)NC(=O)C1(Cl)CO1 + Cl | chlorination of a saturated carbon | -26.5 | -25.8 |
| CC(=O)NC(=O)C1CO1 + O -> CC(=O)NC(=O)C(O)CO | opening of the epoxide with water | -23.6 | -12.8 |